Tautomers, computed (gas phase, 298.15 K, ±1.9 kJ/mol)

tautomer A	tautomer B	ΔH (A to B) (kJ/mol)	ΔG (A to B) (kJ/mol)
CCC=C(O)N(C)CC=O	CCCC(=O)N(C)CC=O	-100.6	-103.3
CCC=C(O)N(C)C=CO	CCCC(=O)N(C)CC=O	-125.8	-128.5
CCCC(=O)N(C)C=CO	CCCC(=O)N(C)CC=O	-35.5	-36.1